Computed conformers (isolated molecules, atoms numbered as in the SMILES, hydrogens last, machine-learned potential, ±0.1 kcal/mol)

C#C[C@@H](CC[C@@H]1Cc2scnc2[C@H]1C(=O)OC)c1ccccc1:

conformer: shape, ΔE (kcal/mol)
1: C2-C3-C4-C5 180°; C3-C4-C5-C6 63°; C4-C5-C6-C7 -178°; C12-C13-C14-O15 72°; C13-C14-O16-C17 180°, 0.00
2: C2-C3-C4-C5 65°; C3-C4-C5-C6 89°; C4-C5-C6-C7 -175°; C12-C13-C14-O15 -139°; C13-C14-O16-C17 177°, 1.17
3: C2-C3-C4-C5 46°; C3-C4-C5-C6 60°; C4-C5-C6-C7 -179°; C12-C13-C14-O15 85°; C13-C14-O16-C17 175°, 1.37
4: C2-C3-C4-C5 65°; C3-C4-C5-C6 -177°; C4-C5-C6-C7 60°; C12-C13-C14-O15 85°; C13-C14-O16-C17 176°, 1.57
5: C2-C3-C4-C5 178°; C3-C4-C5-C6 57°; C4-C5-C6-C7 -178°; C12-C13-C14-O15 90°; C13-C14-O16-C17 176°, 1.99

C#C[C@@H](CC[C@H]1Cc2scnc2[C@@H]1C(=O)OC)c1ccccc1:

1: C2-C3-C4-C5 -55°; C3-C4-C5-C6 -55°; C4-C5-C6-C7 179°; C12-C13-C14-O15 152°; C13-C14-O16-C17 -177°, 0.00
2: C2-C3-C4-C5 -56°; C3-C4-C5-C6 -52°; C4-C5-C6-C7 -179°; C12-C13-C14-O15 -30°; C13-C14-O16-C17 176°, 0.29
3: C2-C3-C4-C5 45°; C3-C4-C5-C6 60°; C4-C5-C6-C7 59°; C12-C13-C14-O15 -76°; C13-C14-O16-C17 -177°, 0.82
4: C2-C3-C4-C5 -176°; C3-C4-C5-C6 178°; C4-C5-C6-C7 61°; C12-C13-C14-O15 -85°; C13-C14-O16-C17 -175°, 0.91

C#C[C@@H](CC[C@H]1Cc2scnc2[C@H]1C(=O)OC)c1ccccc1:

1: C2-C3-C4-C5 -59°; C3-C4-C5-C6 177°; C4-C5-C6-C7 174°; C12-C13-C14-O15 50°; C13-C14-O16-C17 -178°, 0.00
2: C2-C3-C4-C5 -56°; C3-C4-C5-C6 -57°; C4-C5-C6-C7 -179°; C12-C13-C14-O15 60°; C13-C14-O16-C17 179°, 0.23
3: C2-C3-C4-C5 65°; C3-C4-C5-C6 -176°; C4-C5-C6-C7 64°; C12-C13-C14-O15 37°; C13-C14-O16-C17 -175°, 0.64
4: C2-C3-C4-C5 -62°; C3-C4-C5-C6 176°; C4-C5-C6-C7 61°; C12-C13-C14-O15 45°; C13-C14-O16-C17 -179°, 0.83
5: C2-C3-C4-C5 79°; C3-C4-C5-C6 -65°; C4-C5-C6-C7 177°; C12-C13-C14-O15 56°; C13-C14-O16-C17 180°, 0.99

C#C[C@@H](CCO)[C@H](CC(F)(F)F)c1nnnc(C)c1Br:

1: C2-C3-C4-C5 -67°; C3-C4-C5-O6 -62°; C4-C5-O6-H27 177°; C2-C3-C7-C8 -68°; C3-C7-C8-C9 157°, 0.00
2: C2-C3-C4-C5 -72°; C3-C4-C5-O6 -63°; C4-C5-O6-H27 -72°; C2-C3-C7-C8 -70°; C3-C7-C8-C9 159°, 0.37
3: C2-C3-C4-C5 -67°; C3-C4-C5-O6 -65°; C4-C5-O6-H27 172°; C2-C3-C7-C8 164°; C3-C7-C8-C9 161°, 0.64
4: C2-C3-C4-C5 57°; C3-C4-C5-O6 68°; C4-C5-O6-H27 33°; C2-C3-C7-C8 -51°; C3-C7-C8-C9 155°; hydrogen bond O6-H···N14 2.11 Å, 1.85
5: C2-C3-C4-C5 -68°; C3-C4-C5-O6 -62°; C4-C5-O6-H27 175°; C2-C3-C7-C8 -84°; C3-C7-C8-C9 70°, 3.17

C#C[C@@](CCc1cccnc1)(C(C)=O)[C@H]1C[C@@]1(C#N)OC:

1: C2-C3-C4-C5 44°; C3-C4-C5-C6 56°; C4-C5-C6-C7 60°; C2-C3-C12-C13 8°; C2-C3-C15-C16 -19°, 0.00
2: C2-C3-C4-C5 160°; C3-C4-C5-C6 66°; C4-C5-C6-C7 61°; C2-C3-C12-C13 -48°; C2-C3-C15-C16 -17°, 1.30
3: C2-C3-C4-C5 69°; C3-C4-C5-C6 -65°; C4-C5-C6-C7 120°; C2-C3-C12-C13 3°; C2-C3-C15-C16 -158°, 1.35
4: C2-C3-C4-C5 160°; C3-C4-C5-C6 50°; C4-C5-C6-C7 72°; C2-C3-C12-C13 86°; C2-C3-C15-C16 -15°, 1.64
5: C2-C3-C4-C5 -170°; C3-C4-C5-C6 -180°; C4-C5-C6-C7 89°; C2-C3-C12-C13 -8°; C2-C3-C15-C16 -149°, 1.67

C#C[C@@H](CCc1cccnc1)[C@@]1(OC)CCCC[C@H](NC(C)=O)C1:

1: C2-C3-C4-C5 -61°; C3-C4-C5-C6 180°; C4-C5-C6-C7 -84°; C2-C3-C12-O13 -82°; C3-C12-O13-C14 66°; hydrogen bond N20-H···O13 2.08 Å, 0.00
2: C2-C3-C4-C5 -73°; C3-C4-C5-C6 177°; C4-C5-C6-C7 -83°; C2-C3-C12-O13 179°; C3-C12-O13-C14 -49°, 0.19
3: C2-C3-C4-C5 63°; C3-C4-C5-C6 -174°; C4-C5-C6-C7 84°; C2-C3-C12-O13 -70°; C3-C12-O13-C14 68°; hydrogen bond N20-H···O13 2.09 Å, 1.04
4: C2-C3-C4-C5 -68°; C3-C4-C5-C6 -62°; C4-C5-C6-C7 105°; C2-C3-C12-O13 -46°; C3-C12-O13-C14 -52°, 1.33
5: C2-C3-C4-C5 -59°; C3-C4-C5-C6 179°; C4-C5-C6-C7 -89°; C2-C3-C12-O13 79°; C3-C12-O13-C14 -54°; hydrogen bond N20-H···O13 2.13 Å, 1.92